# Vibrations of FC(F)(F)[C@@H]1CCC=C[C@H]1[C@H]1CO1, C9H11F3O, calculated (gas phase, harmonic)

Harmonic vibrations (cm^-1): 36, 71, 98, 141, 152, 201, 253, 265, 298, 331, 382, 418, 465, 514, 550, 570, 591, 671, 701, 754, 830, 864, 871, 895, 939, 953, 983, 999, 1025, 1052, 1092, 1110, 1117, 1138, 1154, 1164, 1175, 1194, 1225, 1226, 1268, 1284, 1288, 1300, 1313, 1347, 1382, 1384, 1422, 1427, 1455, 1488, 1506, 1536, 1706, 3022, 3029, 3041, 3053, 3075, 3114, 3115, 3119, 3164, 3185, 3212
Zero-point energy: 119.7 kcal/mol
Entropy at 298.15 K (vibrations below 60 cm^-1 counted as 60): 444.5 J/(mol K)
Rotational constants (GHz): 0.899, 0.835, 0.483